**Enthalpies of isomers (calculated, isolated molecules, 298.15 K)**

C11H14N2O2 (±0.7 kcal/mol):

isomer: ΔH relative to the lowest isomer listed (kcal/mol)
- N#C[C@](O)(CCCO)c1ccc(N)cc1: 0.0
- COCC[C@](O)(C#N)c1ccc(N)cc1: 8.9
- COc1ccc([C@](N)(C#N)CCO)cc1: 12.4
- COc1ccc(C[C@](O)(C#N)CN)cc1: 9.1
- COc1ccc(C[C@](N)(C#N)OC)cc1: 18.4
- COc1ccc([C@](N)(O)CCC#N)cc1: 2.7
- COc1ccc([C@](O)(C#N)CCN)cc1: 10.3
- CN(C)C[C@](O)(C#N)Oc1ccccc1: 19.4

C7H14O3 (±0.2 kcal/mol):

- COC/C=C\OCCCO: 0.9
- COC/C=C/OCCCO: 0.0

C3H2F4O2 (±0.4 kcal/mol):

- O=C(CF)OC(F)(F)F: 3.4
- O=C(F)COC(F)(F)F: 0.0

C6H13N3 (±0.4 kcal/mol):

- CCCC[C@H](C)N=[N+]=[N-]: 30.9
- CC(C)(C)N1CCN=N1: 27.5
- CC[C@](N)(C#N)CCN: 0.0
- CN(C)C[C@H](N)CC#N: 11.4
- CC(C)(C)[C@H]1CN=NN1: 24.7

C12H13F3O (±0.3 kcal/mol):

- COC[C@H]1C[C@@H]1c1ccc(C(F)(F)F)cc1: 0.0
- COC[C@H]1C[C@H]1c1ccc(C(F)(F)F)cc1: 0.1

C5H9N3S (±0.19 kcal/mol):

- N#C[C@]1(N)C[C@@]1(S)CN: 0.4
- N#C[C@]1(N)C[C@]1(S)CN: 0.0

C10H20BrN3O2 (±0.3 kcal/mol):

- CO[C@H](N)C(=O)N1CC[C@H](N(C)C)[C@@H](Br)C1: 0.4
- CO[C@H](N)C(=O)N1CC[C@@H](N(C)C)[C@H](Br)C1: 0.0
- CO[C@H](N)C(=O)N1CC[C@H](N(C)C)[C@H](Br)C1: 1.0
- CO[C@H](N)C(=O)N1CC[C@@H](N(C)C)[C@@H](Br)C1: 0.2

C19H24FN3 (±0.3 kcal/mol):

- Fc1nc(Cc2ccc[nH]2)cnc1CC[C@H]1CCC[C@@H]2CC[C@@H]12: 10.0
- Fc1nc(Cc2ccc[nH]2)cnc1CC[C@H]1CCC[C@H]2CC[C@@H]21: 4.8
- Fc1nc(Cc2ccc[nH]2)cnc1CC[C@H]1CCC[C@H]2CC[C@H]21: 0.0
- Fc1nc(Cc2ccc[nH]2)cnc1CC[C@H]1CCC[C@@H]2CC[C@H]12: 2.3